## Calculated bond strengths (isolated molecules, 298.15 K, machine-learned potential, ±2 kJ/mol)

### N#Cc1ncccc1F

bond	radicals formed	bond dissociation enthalpy (kJ/mol)
C-C	[C]#N + Fc1[c]nccc1	522
C-F	N#Cc1[c]cccn1 + [F]	522
C-H	N#Cc1n[c]ccc1F + [H]	457
C-H	N#Cc1nc[c]cc1F + [H]	476
C-H	N#Cc1ncc[c]c1F + [H]	483

### N#Cc1ncccc1O

bond	radicals formed	bond dissociation enthalpy (kJ/mol)
C-C	[C]#N + Oc1[c]nccc1	530
C-O	N#Cc1[c]cccn1 + [OH]	480
C-H	N#Cc1n[c]ccc1O + [H]	457
C-H	N#Cc1nc[c]cc1O + [H]	475
C-H	N#Cc1ncc[c]c1O + [H]	481
O-H	N#Cc1ncccc1[O] + [H]	388

### N#Cc1ncccc1S

bond	radicals formed	bond dissociation enthalpy (kJ/mol)
C-C	[C]#N + Sc1[c]nccc1	529
C-S	N#Cc1[c]cccn1 + [SH]	377
C-H	N#Cc1n[c]ccc1S + [H]	455
C-H	N#Cc1nc[c]cc1S + [H]	476
C-H	N#Cc1ncc[c]c1S + [H]	474
S-H	N#Cc1ncccc1[S] + [H]	353

### NCc1cccnc1F

bond	radicals formed	bond dissociation enthalpy (kJ/mol)
C-N	[NH2] + [CH2]c1cccnc1F	308
C-C	[CH2]N + Fc1[c]cccn1	411
C-F	NCc1[c]nccc1 + [F]	528
N-H	[NH]Cc1cccnc1F + [H]	417
C-H	N[CH]c1cccnc1F + [H]	333
C-H	NCc1[c]ccnc1F + [H]	472
C-H	NCc1c[c]cnc1F + [H]	479
C-H	NCc1cc[c]nc1F + [H]	457